## Geometry, computed (gas phase, Å, at the energy minimum)

### CC(=O)/C=C\[C@H]1C[C@@H]1B(O)O, C7H11BO3

22
CC(=O)/C=C\[C@H]1C[C@@H]1B(O)O
C -2.5721 2.1937 2.0662
C -1.6371 1.2065 1.4117
O -1.1087 0.3180 2.0539
C -1.4198 1.4106 -0.0386
C -0.7013 0.6177 -0.8524
C 0.0153 -0.6136 -0.5206
C 0.1760 -1.6319 -1.6075
C 1.3756 -0.8128 -1.2138
B 2.5005 -1.4660 -0.3666
O 2.1865 -2.5458 0.4007
O 3.7935 -1.0180 -0.3447
H -2.1871 3.2068 1.9444
H -3.5484 2.1598 1.5815
H -2.6735 1.9609 3.1211
H -1.8989 2.2811 -0.4691
H -0.6386 0.9127 -1.8970
H -0.0595 -0.9695 0.4926
H -0.2821 -1.4152 -2.5616
H 0.1667 -2.6682 -1.3068
H 1.6370 -0.0181 -1.9026
H 2.9388 -2.8568 0.9078
H 3.9372 -0.2518 -0.8984

Rotational constants (GHz): 2.083, 0.501, 0.463

### CC(=O)/C=C/[C@H]1C[C@H]1C(F)F, C8H10F2O

21
CC(=O)/C=C/[C@H]1C[C@H]1C(F)F
C 1.2323 0.8241 2.7679
C 2.0380 -0.1957 2.0015
O 3.1323 -0.5569 2.3935
C 1.4842 -0.7628 0.7552
C 0.2952 -0.4244 0.2399
C -0.2426 -1.0131 -0.9951
C -1.7361 -1.1557 -1.1808
C -0.9828 -0.1834 -2.0258
C -1.1806 1.2895 -1.8725
F -2.0986 1.7150 -2.7810
F -1.6720 1.6062 -0.6425
H 1.7983 1.1284 3.6420
H 0.2780 0.4005 3.0798
H 1.0205 1.6940 2.1469
H 2.1197 -1.4927 0.2682
H -0.3206 0.3078 0.7457
H 0.3674 -1.7989 -1.4183
H -2.3575 -0.7439 -0.4004
H -2.1056 -2.0548 -1.6469
H -0.7969 -0.4555 -3.0549
H -0.2726 1.8723 -2.0224

Rotational constants (GHz): 2.298, 0.482, 0.434

### CC(=O)/C=C/[C@H]1C[C@@H]1C(F)F, C8H10F2O

21
CC(=O)/C=C/[C@H]1C[C@@H]1C(F)F
C 1.8695 2.5165 -1.5478
C 2.3930 1.1635 -1.1345
O 3.5848 0.9185 -1.1501
C 1.4403 0.1164 -0.7067
C 0.1161 0.2904 -0.6267
C -0.8556 -0.7222 -0.1664
C -0.4334 -1.9868 0.5193
C -1.0742 -0.8918 1.3191
C -2.4617 -1.0592 1.8379
F -3.0605 0.1564 1.9685
F -3.2188 -1.7803 0.9672
H 2.7060 3.1307 -1.8640
H 1.3565 2.9985 -0.7158
H 1.1556 2.4186 -2.3651
H 1.9030 -0.8306 -0.4595
H -0.3095 1.2499 -0.8994
H -1.7603 -0.7901 -0.7553
H 0.6184 -2.1617 0.6818
H -1.0255 -2.8662 0.3191
H -0.4340 -0.3152 1.9719
H -2.5097 -1.5549 2.8065

Rotational constants (GHz): 2.777, 0.413, 0.384

### CC(=O)/C=C\[C@H]1C[C@H]1C(F)F, C8H10F2O

21
CC(=O)/C=C\[C@H]1C[C@H]1C(F)F
C 3.0064 2.2598 0.2992
C 2.0496 1.1271 0.0257
O 2.3939 0.1515 -0.6163
C 0.6880 1.2989 0.5849
C -0.2867 0.3738 0.6070
C -0.1993 -1.0078 0.1171
C -1.1356 -2.0461 0.6953
C -1.3145 -1.6113 -0.7187
C -2.5099 -0.8255 -1.1472
F -3.1035 -0.1913 -0.0986
F -3.4404 -1.6719 -1.6672
H 3.1324 2.3851 1.3752
H 2.5980 3.1940 -0.0873
H 3.9648 2.0529 -0.1651
H 0.4796 2.2653 1.0265
H -1.2316 0.6631 1.0505
H 0.7861 -1.3345 -0.1678
H -1.8652 -1.6950 1.4092
H -0.7405 -3.0325 0.8777
H -0.9807 -2.2830 -1.4965
H -2.2909 -0.0728 -1.9035

Rotational constants (GHz): 2.595, 0.478, 0.459

### CC(=O)/C=C/[C@H]1C[C@@H]1CC#N, C9H11NO

22
CC(=O)/C=C/[C@H]1C[C@@H]1CC#N
C -2.8823 0.8311 2.1263
C -1.7552 0.0599 2.7689
O -1.7597 -0.1810 3.9618
C -0.6296 -0.4050 1.9338
C -0.5317 -0.1990 0.6145
C 0.5890 -0.6612 -0.2113
C 0.3235 -1.1013 -1.6365
C 1.0346 0.1844 -1.3804
C 2.5131 0.2860 -1.6657
C 2.7713 0.5838 -3.0768
N 2.9510 0.8224 -4.1936
H -2.5067 1.7437 1.6640
H -3.3612 0.2371 1.3483
H -3.6097 1.0838 2.8905
H 0.1402 -0.9449 2.4719
H -1.3172 0.3412 0.0952
H 1.3685 -1.1939 0.3174
H -0.6962 -1.0587 -1.9879
H 0.9034 -1.9315 -2.0118
H 0.4738 1.0935 -1.5500
H 2.9743 1.0647 -1.0583
H 3.0068 -0.6549 -1.4201

Rotational constants (GHz): 3.849, 0.345, 0.340

### CC(=O)/C=C\[C@H]1C[C@H]1CC#N, C9H11NO

22
CC(=O)/C=C\[C@H]1C[C@H]1CC#N
C 2.4316 2.8873 -0.8562
C 1.8309 1.5532 -0.4913
O 2.5080 0.5413 -0.4672
C 0.3822 1.5732 -0.1811
C -0.3324 0.5575 0.3341
C 0.1748 -0.7651 0.7197
C -0.6420 -1.6176 1.6669
C -0.5219 -2.0263 0.2372
C -1.6946 -2.0108 -0.7261
C -2.8450 -1.2351 -0.2660
N -3.7475 -0.6234 0.1190
H 3.4899 2.7698 -1.0650
H 1.9228 3.2959 -1.7300
H 2.2880 3.5958 -0.0399
H -0.1296 2.5072 -0.3763
H -1.3880 0.7383 0.5036
H 1.2471 -0.8497 0.7739
H -0.1131 -2.1885 2.4140
H -1.5923 -1.2104 1.9840
H 0.1602 -2.8374 0.0264
H -1.3878 -1.6224 -1.6981
H -2.0413 -3.0328 -0.8816

Rotational constants (GHz): 2.207, 0.568, 0.508